# Isomers (computed, isolated molecules, 298.15 K)

## C9H10F3N (±1 kJ/mol)

isomer: enthalpy above the lowest of these (kJ/mol)
C=C[C@H](N/C=C/C#CC)C(F)(F)F: 14
C=C[C@H](N/C=C\C#CC)C(F)(F)F: 0

## C7H10ClN3OS (±2 kJ/mol)

CSc1cc(Cl)nnc1O[C@H](C)N: 53
CCCc1snc(Cl)c1C(=O)NN: 0